Electron affinities of radicals (computed, gas phase, 298.15 K, from a machine-learned potential, ±3 kJ/mol):

radical: anion; electron affinity (kJ/mol)
[CH2]C(=O)Oc1cccc(NC(=O)CC(C)(C)C)c1: [CH2-]C(=O)Oc1cccc(NC(=O)CC(C)(C)C)c1; 227
CC(=O)Oc1cccc([N]C(=O)CC(C)(C)C)c1: CC(=O)Oc1cccc([N-]C(=O)CC(C)(C)C)c1; 290
CC(=O)Oc1cccc(NC(=O)[CH]C(C)(C)C)c1: CC(=O)Oc1cccc(NC(=O)[CH-]C(C)(C)C)c1; 202